# Geometry and vibrations, calculated (gas phase, Å, at the energy minimum)

## C=Cc1cc(OC)nnc1C(=O)O, C8H8N2O3

Vibrational wavenumbers, cm⁻¹: 59, 80, 102, 106, 170, 186, 205, 248, 284, 310, 355, 384, 455, 477, 555, 568, 632, 656, 723, 731, 768, 772, 776, 831, 919, 949, 958, 1013, 1051, 1071, 1130, 1176, 1184, 1201, 1230, 1267, 1319, 1332, 1391, 1422, 1452, 1469, 1496, 1506, 1510, 1569, 1637, 1673, 1828, 3064, 3148, 3152, 3180, 3215, 3227, 3251, 3580
Zero-point energy: 98.6 kcal/mol
Entropy at 298.15 K (vibrations below 60 cm^-1 counted as 60): 448.8 J/(mol K)
Rotational constants (GHz): 1.244, 0.594, 0.405

21
C=Cc1cc(OC)nnc1C(=O)O
H 2.24 -1.13 1.97
N -0.94 -1.32 -0.63
C -1.74 1.92 -2.73
C 0.08 -2.69 1.00
O 0.83 -2.93 1.90
H 1.00 1.85 0.14
H -2.71 1.66 -2.31
O -0.75 1.99 -1.71
N -1.20 -0.22 -1.33
C 0.46 0.93 -0.02
H -1.23 -3.17 -0.23
C 1.95 0.87 2.55
H -1.47 1.19 -3.48
C -0.04 -1.34 0.34
H 1.39 1.78 2.44
C 1.72 -0.20 1.79
H -1.77 2.92 -3.17
C -0.52 0.87 -1.02
O -0.72 -3.62 0.48
C 0.72 -0.20 0.71
H 2.70 0.84 3.33

## C=Cc1cc(P(C)C)cc2c(Oc3ccnnc3)cccc12, C18H17N2OP

Vibrational wavenumbers, cm⁻¹: 22, 29, 36, 43, 76, 89, 103, 117, 176, 187, 189, 204, 222, 241, 248, 265, 274, 291, 324, 355, 364, 388, 395, 458, 516, 520, 527, 530, 554, 568, 606, 626, 656, 674, 687, 726, 734, 736, 756, 758, 825, 827, 853, 857, 860, 883, 894, 898, 921, 925, 926, 932, 935, 943, 967, 984, 987, 1008, 1018, 1060, 1066, 1079, 1112, 1115, 1175, 1195, 1199, 1230, 1250, 1283, 1293, 1314, 1318, 1322, 1330, 1348, 1401, 1404, 1418, 1432, 1463, 1467, 1468, 1473, 1477, 1479, 1482, 1534, 1604, 1616, 1625, 1631, 1665, 1677, 3026, 3029, 3116, 3120, 3127, 3128, 3148, 3162, 3165, 3189, 3194, 3194, 3208, 3210, 3215, 3216, 3244
Zero-point energy: 192.1 kcal/mol
Entropy at 298.15 K (vibrations below 60 cm^-1 counted as 60): 608.0 J/(mol K)
Rotational constants (GHz): 0.330, 0.219, 0.150

39
C=Cc1cc(P(C)C)cc2c(Oc3ccnnc3)cccc12
H 4.32 0.99 0.58
C 2.68 1.80 -2.64
H -3.27 -3.54 3.30
C 0.68 -1.11 -1.93
H -0.94 -4.07 -0.07
C -0.87 -1.92 -0.23
H 1.73 -2.56 -3.06
C -1.48 0.76 0.46
C -2.49 -2.74 1.52
H -2.86 -0.13 1.87
C -1.82 -1.64 0.80
N 3.62 2.59 -2.15
H -2.81 -3.59 0.93
C -1.29 2.45 2.67
C 2.82 0.31 -0.81
C -2.75 -2.72 2.83
H -1.41 3.44 3.10
C -0.51 -3.24 -0.60
C -2.11 -0.33 1.12
C 3.81 1.18 -0.35
C -0.59 0.51 -0.55
H 2.54 -0.57 -0.24
H -0.23 2.18 2.67
H 0.67 -4.48 -1.87
C 0.40 -3.47 -1.60
H -1.83 1.74 3.29
C 1.01 -2.39 -2.28
N 4.20 2.28 -0.98
C -0.27 -0.83 -0.91
C -0.72 3.47 0.13
H -0.81 4.49 0.51
H -0.91 3.50 -0.94
H 0.29 3.12 0.31
O 1.25 -0.06 -2.63
H -0.12 1.31 -1.09
H -2.42 -1.91 3.46
H 2.25 2.10 -3.59
C 2.23 0.64 -2.00
P -1.99 2.44 0.97

## C=Cc1cc(S(=O)(=O)[C@@H]2NC[C@H]3CC[C@H]32)cc2cc[nH]c12, C16H18N2O2S

Vibrational wavenumbers, cm⁻¹: 24, 31, 44, 61, 99, 123, 129, 153, 162, 183, 197, 248, 270, 278, 283, 290, 344, 369, 375, 388, 455, 498, 506, 533, 556, 590, 614, 614, 634, 653, 687, 710, 738, 742, 760, 770, 783, 795, 841, 866, 878, 883, 903, 912, 915, 919, 931, 934, 973, 985, 998, 999, 1022, 1026, 1060, 1089, 1091, 1095, 1112, 1138, 1144, 1155, 1176, 1198, 1212, 1236, 1238, 1258, 1260, 1263, 1275, 1281, 1294, 1299, 1328, 1329, 1337, 1354, 1364, 1376, 1378, 1423, 1457, 1457, 1474, 1477, 1496, 1503, 1523, 1559, 1627, 1645, 1677, 3037, 3056, 3064, 3071, 3089, 3108, 3118, 3121, 3136, 3153, 3160, 3191, 3200, 3245, 3256, 3274, 3543, 3683
Zero-point energy: 199.9 kcal/mol
Entropy at 298.15 K (vibrations below 60 cm^-1 counted as 60): 573.1 J/(mol K)
Rotational constants (GHz): 0.543, 0.177, 0.160

39
C=Cc1cc(S(=O)(=O)[C@@H]2NC[C@H]3CC[C@H]32)cc2cc[nH]c12
C -2.37 -2.57 -3.22
H 2.81 3.80 -1.87
C -1.57 -0.47 -0.30
H -1.72 -3.43 -3.13
C -1.43 -2.84 -0.27
H 1.88 4.65 1.42
H -1.18 -6.03 0.31
H -0.13 -4.53 2.29
H -2.90 -2.46 -4.16
C 2.70 1.82 -0.85
N 1.68 2.60 1.88
C 1.16 1.46 1.17
H 1.46 2.58 2.87
C -0.91 -0.44 0.94
C 1.30 3.42 -0.28
H -0.04 -1.53 2.57
H 0.50 1.38 -0.92
C 2.73 3.37 -0.87
C -0.79 -2.81 0.99
H 3.49 3.82 -0.23
H 0.56 3.93 -0.89
C -1.12 -4.95 0.39
H 2.78 1.35 -1.83
H -3.11 -0.78 -2.45
C -2.49 -1.65 -2.26
H 3.42 1.37 -0.18
O -0.53 0.97 3.10
H -1.89 0.47 -0.74
S -0.56 1.13 1.67
C -1.83 -1.67 -0.95
H -2.15 -4.47 -1.40
H 1.70 0.55 1.42
N -1.61 -4.15 -0.61
O -1.42 2.11 1.07
C 1.22 3.82 1.18
C 1.26 1.86 -0.29
H 0.19 4.08 1.45
C -0.52 -1.59 1.60
C -0.59 -4.18 1.38

## C=Cc1cc(S(=O)(=O)CC)cc(C(N)=O)c1[Si](C)(C)C, C14H21NO3SSi

Vibrational wavenumbers, cm⁻¹: 24, 32, 43, 64, 71, 76, 105, 108, 117, 129, 141, 152, 158, 162, 164, 187, 198, 205, 232, 249, 259, 270, 278, 288, 312, 331, 341, 351, 400, 414, 452, 467, 496, 540, 587, 597, 602, 616, 644, 664, 692, 694, 698, 710, 741, 755, 782, 787, 792, 801, 861, 865, 874, 889, 914, 928, 940, 946, 991, 1026, 1060, 1062, 1074, 1077, 1099, 1149, 1177, 1211, 1262, 1266, 1284, 1285, 1290, 1300, 1314, 1330, 1372, 1386, 1416, 1421, 1442, 1456, 1460, 1462, 1467, 1467, 1470, 1477, 1485, 1503, 1516, 1591, 1620, 1627, 1675, 1749, 3027, 3030, 3032, 3058, 3066, 3100, 3105, 3106, 3125, 3132, 3135, 3140, 3148, 3149, 3150, 3174, 3196, 3201, 3243, 3602, 3741
Zero-point energy: 206.1 kcal/mol
Entropy at 298.15 K (vibrations below 60 cm^-1 counted as 60): 680.6 J/(mol K)
Rotational constants (GHz): 0.470, 0.181, 0.146

41
C=Cc1cc(S(=O)(=O)CC)cc(C(N)=O)c1[Si](C)(C)C
C 4.98 1.48 -2.68
C 1.18 1.14 0.43
O 1.97 2.23 -3.15
H 0.43 0.20 -2.73
C -0.60 -0.46 -0.95
H -3.72 -2.09 -0.43
H 0.88 2.50 2.84
H 3.43 -0.04 -2.46
H 1.91 1.74 0.96
C 0.21 0.42 1.14
Si -2.23 -1.16 1.36
H 0.64 1.54 4.40
O 2.89 3.08 -0.99
O -1.56 -2.60 -1.34
H -3.82 -0.32 -0.37
H 5.33 2.36 -2.15
H 5.80 0.77 -2.75
H -2.48 -1.64 -3.44
H -2.17 -0.14 3.67
C -1.78 -2.85 2.01
H -2.62 -3.28 2.55
H -0.93 -2.80 2.69
C -1.41 -1.45 -1.72
S 2.47 1.99 -1.82
C 0.24 0.49 2.61
C 0.61 1.56 3.32
C -2.77 -0.04 2.77
N -1.92 -1.01 -2.90
C 1.23 1.08 -0.95
C 3.82 0.84 -1.94
H -0.04 -0.41 3.14
H 4.68 1.77 -3.68
H 4.08 0.56 -0.92
H -2.76 1.01 2.48
H -1.93 -0.03 -3.13
H -1.52 -3.51 1.18
C -0.73 -0.37 0.45
H -4.62 -1.29 0.86
C 0.35 0.27 -1.65
H -3.80 -0.30 3.02
C -3.73 -1.23 0.23